# Computed geometry (isolated molecules, Å, at the energy minimum)

## C[Si](C)(C)CC[C@@H](Br)CC(=O)O, C8H17BrO2Si

29
C8H17BrO2Si
H -1.1886 -1.1249 0.7813
H -1.3021 0.9295 2.2336
O -1.1159 4.6560 0.7905
H 2.5591 -2.0710 -2.1443
H 2.7789 -1.9971 -0.3966
H -0.3496 3.1970 2.8805
H 0.7356 3.0984 1.5140
Br 0.8550 0.6528 3.4018
H -1.8662 4.9598 0.2638
C -0.5139 -0.9539 -2.4300
C -0.0679 -3.5632 -0.9071
C -1.3217 3.3459 1.0235
C 0.1102 0.5829 0.6411
H 1.1624 0.8165 0.4564
C -0.1262 -0.9235 0.6075
C -0.3065 1.2510 1.9396
H -0.2726 -1.4557 -3.3686
O -2.2787 2.7517 0.6002
Si 0.3836 -1.7531 -0.9977
H 0.2133 -4.0837 -1.8237
H -0.4723 1.0601 -0.1521
H 2.5162 -0.5176 -1.3177
H -1.1426 -3.6914 -0.7688
C -0.2331 2.7646 1.8862
C 2.2287 -1.5669 -1.2349
H 0.4150 -1.3993 1.4306
H -1.5953 -1.0042 -2.2945
H 0.4363 -4.0573 -0.0756
H -0.2412 0.0967 -2.5391

Rotational constants (GHz): 0.614, 0.320, 0.233

## C[Si](C)(C)CC[C@@H](Br)Oc1ccccc1, C12H19BrOSi

34
C12H19BrOSi
H 2.4225 -3.0436 1.7079
H 2.0357 -2.0281 -2.3977
C -0.3317 -3.9150 -1.0790
C -2.3335 4.2696 1.0463
H -0.7260 -3.4648 -1.9910
H 2.0446 -4.6241 1.0322
H -0.2698 1.0420 1.7879
Br 1.8522 2.3268 1.9458
C -2.4344 4.0258 -1.3393
O 0.0664 1.7203 -0.1167
H -0.6156 -1.3499 0.8467
H -1.1686 -4.0759 -0.3978
C 0.1999 -1.1748 0.1364
C -2.8866 4.6364 -0.1716
H -1.0809 2.5705 -2.1783
H -2.6677 4.7437 1.9581
C -0.9020 2.6940 -0.0554
H -0.8944 3.0545 2.0721
C 0.5244 1.1474 1.0502
H 0.0765 -4.8923 -1.3404
H -3.6569 5.3923 -0.2145
C 2.3766 -2.5585 -1.5071
C 1.6305 -3.6386 1.2506
H -0.2590 -0.7539 -0.7619
C 1.1906 -0.1673 0.7213
C -1.4447 3.0574 -1.2852
H -2.8544 4.3038 -2.2954
H 2.7996 -3.5110 -1.8298
Si 0.9746 -2.8300 -0.3020
H 3.1827 -1.9753 -1.0598
H 2.0012 0.0369 0.0201
C -1.3347 3.2991 1.1181
H 0.8400 -3.7684 1.9917
H 1.6424 -0.5489 1.6373

Rotational constants (GHz): 0.533, 0.203, 0.160